CaS clusters by size (errors not measured), calculated

| units | neighbours per atom | mean bond (Å) | binding energy per unit, from single units (kcal/mol) |
| --- | --- | --- | --- |
| 2 | 2.0 | 2.53 | 56.8 |
| 3 | 2.3 | 2.59 | 68.4 |
| 4 | 3.0 | 2.65 | 89.3 |
| 5 | 3.2 | 2.70 | 88.6 |
| 6 | 3.3 | 2.69 | 97.5 |
| 8 | 3.5 | 2.70 | 101.9 |


Lowest clusters found of 4 units (errors not measured)

| compound | lowest cluster | binding energy per unit, from single units (kcal/mol) |
| --- | --- | --- |
| LiCl | cube | 36.7 |
| CaO | cube | 96.8 |
| CsF | cube | 30.7 |
| NaF | cube | 44.0 |
| NaBr | cube | 33.7 |
| CdTe | puckered ring | 58.1 |
| PbS | cube | 36.6 |
| TlCl | cube | 20.2 |
| MgS | cube | 88.1 |
| RbCl | cube | 32.1 |
| LiBr | cube | 34.6 |
| CsI | cube | 28.1 |
| CsCl | cube | 30.0 |
| KCl | cube | 33.4 |
| KF | cube | 37.5 |
| LiF | cube | 44.7 |
| AgCl | puckered ring | 37.9 |
| LiI | cube | 32.2 |
| CaS | cube | 89.3 |
| AgI | puckered ring | 37.2 |
| NaCl | cube | 35.9 |
| AgBr | puckered ring | 37.4 |
| BeO | flat ring | 124.0 |
| KBr | cube | 32.1 |
| CdO | flat ring | 74.3 |
| CdS | flat ring | 69.7 |
| AlP | cube | 87.2 |
| RbF | cube | 35.0 |
| BN | flat ring | 147.1 |
| KI | cube | 30.2 |
| MgO | cube | 106.4 |
| AgF | flat ring | 37.0 |
| CdSe | puckered ring | 65.4 |
| ZnSe | puckered ring | 70.4 |
| ZnS | flat ring | 76.4 |
| SrO | cube | 89.8 |
| BeS | cube | 93.5 |
| ZnO | flat ring | 89.2 |
| NaI | cube | 31.0 |
| BaO | cube | 67.1 |
| TlF | cube | 25.3 |